Bonds broken and formed (calculated, gas phase, 298.15 K, bond dissociation enthalpies in kJ/mol, from a machine-learned potential, ±2 kJ/mol):

CC(C)(C)Cc1ccccc1 + BrBr (bromine) -> CC(C)(C)Br + BrCc1ccccc1; broken C-C in CC(C)(C)Cc1ccccc1 313.9, Br-Br in BrBr (bromine) 192.5; formed C-Br in CC(C)(C)Br 297.3, C-Br in BrCc1ccccc1 244.8; ΔH 506.4 - 542.1 = -35.7 kJ/mol